# Electron affinities of radicals, computed (isolated molecules, 298.15 K, ±0.5 kcal/mol)

radical: anion | electron affinity (kcal/mol)
- [CH2]C(=O)OC(C)CCCC: [CH2-]C(=O)OC(C)CCCC | 42.1